Distorted molecules, calculated positions (Å) and forces (eV/Å, ±0.009). Atoms in the order of the SMILES, hydrogens last

CC(=O)Oc1cccc(C2CCC2)c1:

Energy above the relaxed shape: 2.25 eV

atom x y z Fx Fy Fz
C1 -0.32 2.37 -4.01 -0.24 2.03 7.11
C2 -0.60 1.53 -2.71 -1.23 2.99 -2.93
O3 -1.15 0.51 -2.74 -1.07 -3.92 -0.03
O4 -0.44 2.22 -1.58 1.19 2.04 -0.92
C5 -0.68 1.61 -0.43 0.25 -2.05 4.89
C6 -1.59 2.28 0.54 1.88 -0.26 -5.30
C7 -1.81 1.67 1.68 1.27 -3.58 2.13
C8 -1.15 0.40 2.02 -2.46 2.24 2.71
C9 -0.25 -0.19 1.22 0.78 0.17 -1.98
C10 0.42 -1.43 1.61 1.36 -2.21 1.82
C11 2.03 -1.49 1.54 -1.35 -1.18 0.52
C12 1.86 -3.00 1.07 0.55 -0.36 1.88
C13 0.42 -2.74 0.73 -1.53 2.97 -2.96
C14 0.05 0.44 -0.03 -2.72 2.34 0.36
H15 -0.55 1.84 -4.81 -1.17 -2.06 -3.70
H16 -0.76 3.37 -3.79 0.05 -0.80 -0.84
H17 0.68 2.46 -3.78 2.69 0.71 -0.90
H18 -2.09 3.14 0.11 0.04 0.00 0.67
H19 -2.48 2.06 2.38 -1.02 0.61 1.10
H20 -1.35 -0.05 3.05 0.12 0.63 -1.54
H21 0.11 -1.76 2.65 0.38 0.73 -1.14
H22 2.37 -0.92 0.70 0.29 0.38 0.09
H23 2.55 -1.28 2.51 -0.26 -0.13 -1.16
H24 1.81 -3.67 1.99 0.93 0.50 -1.21
H25 2.57 -3.31 0.26 -0.66 -0.22 0.90
H26 -0.47 -3.38 0.80 0.86 -0.27 0.41
H27 0.37 -2.32 -0.33 0.06 -0.78 1.09
H28 0.70 -0.03 -0.69 1.02 -0.55 -1.09

O=C1[C@H](c2ccc(F)cc2)CC[C@H]1[C@H]1CO1:

Energy above the relaxed shape: 6.17 eV

atom x y z Fx Fy Fz
O1 -1.35 -0.78 1.53 1.02 1.64 -0.21
C2 -0.97 -0.02 0.66 0.27 -4.44 -3.16
C3 0.35 -0.25 -0.30 -0.59 1.18 -0.56
C4 1.61 -0.59 0.46 -0.13 5.94 -3.49
C5 2.71 0.40 0.39 -1.84 -1.06 0.06
C6 3.85 0.04 1.18 -1.78 4.53 -3.22
C7 3.83 -1.07 1.92 -5.52 0.76 -4.31
F8 4.92 -1.27 2.45 5.02 -2.96 4.12
C9 2.72 -1.96 1.75 8.35 -3.79 7.59
C10 1.63 -1.74 1.12 -2.89 -0.77 -1.14
C11 0.31 1.11 -1.12 -3.95 -2.88 -0.68
C12 -1.29 1.34 -1.49 2.28 -4.56 2.89
C13 -1.90 0.81 -0.18 -2.25 -1.67 -0.27
C14 -3.40 0.03 -0.21 6.85 8.38 -9.82
C15 -4.27 0.48 -1.40 2.16 -2.36 3.68
O16 -3.53 -0.78 -1.21 -1.30 -2.87 -3.59
H17 0.18 -1.13 -1.06 -0.41 1.59 1.53
H18 2.54 1.41 -0.27 0.86 -2.87 1.97
H19 4.68 0.75 1.12 0.05 -0.63 0.45
H20 3.05 -2.84 2.50 -1.69 1.08 -1.96
H21 0.80 -2.42 1.08 -0.15 -0.14 0.08
H22 0.74 1.08 -2.06 1.58 0.04 -1.30
H23 0.49 1.94 -0.56 1.45 2.45 1.84
H24 -1.46 0.49 -2.14 -0.47 0.52 -1.11
H25 -1.59 2.30 -1.79 -0.33 1.21 -0.57
H26 -1.94 1.55 0.51 -1.23 3.43 2.02
H27 -3.71 -0.18 0.60 -4.29 -2.80 10.77
H28 -5.28 0.46 -1.25 -2.54 -0.66 0.29
H29 -3.95 1.04 -2.18 1.48 1.72 -1.89

C[C@H](CCCO)OC(=O)CC#N:

Energy above the relaxed shape: 0.85 eV

atom x y z Fx Fy Fz
C1 1.85 0.45 -1.86 0.01 -0.01 -0.03
C2 1.00 -0.26 -0.83 0.01 -0.02 -0.01
C3 -0.16 -1.02 -1.44 0.00 0.03 0.02
C4 -0.84 -2.04 -0.53 -0.03 -0.01 0.02
C5 -1.61 -1.44 0.63 0.03 0.00 0.02
O6 -2.62 -0.59 0.12 -0.01 0.01 0.01
O7 0.41 0.75 0.05 0.00 0.06 0.08
C8 1.17 1.20 1.04 0.34 -0.11 -0.19
O9 2.30 0.86 1.29 -0.04 -0.01 0.01
C10 0.43 2.25 1.86 4.16 0.96 -0.45
C11 -0.88 1.97 2.00 -13.59 -3.22 1.47
N12 -2.10 1.67 2.13 8.67 2.17 -0.90
H13 1.23 1.09 -2.48 0.00 -0.01 0.01
H14 2.33 -0.29 -2.50 -0.02 0.02 0.02
H15 2.63 1.04 -1.38 0.01 0.00 0.00
H16 1.61 -0.90 -0.20 -0.01 0.01 -0.01
H17 0.24 -1.55 -2.31 0.01 -0.01 -0.02
H18 -0.89 -0.30 -1.81 0.00 -0.01 0.00
H19 -0.10 -2.74 -0.13 0.01 0.00 0.00
H20 -1.54 -2.62 -1.13 0.00 -0.01 -0.01
H21 -2.06 -2.25 1.21 -0.01 0.00 -0.01
H22 -0.95 -0.90 1.30 -0.02 0.01 -0.01
H23 -2.79 0.10 0.77 0.03 -0.01 -0.01
H24 0.53 3.21 1.35 0.22 0.10 -0.05
H25 0.91 2.33 2.83 0.22 0.05 0.02

CO/C=C\OC[S@](C)=O:

Energy above the relaxed shape: 1.30 eV

atom x y z Fx Fy Fz
C1 -1.20 -0.70 2.44 2.47 -0.62 0.89
O2 -0.13 0.09 1.81 -2.08 -0.28 1.19
C3 0.97 -0.62 1.54 -1.23 -0.41 2.16
C4 1.74 -0.39 0.55 4.62 0.29 -5.46
O5 1.65 0.51 -0.61 -0.46 -1.09 2.71
C6 0.46 1.31 -0.57 2.54 -3.14 -8.37
S7 -0.93 0.29 -1.12 0.36 -0.61 0.70
C8 -0.42 -0.02 -2.81 3.71 0.52 1.58
O9 -2.03 1.25 -1.12 -1.14 0.63 -0.23
H10 -2.00 -0.03 2.62 -0.50 0.60 0.40
H11 -1.51 -1.46 1.76 -0.18 -0.47 -0.49
H12 -0.80 -1.23 3.40 -0.73 1.16 -1.52
H13 1.32 -1.35 2.24 -0.17 -0.27 0.37
H14 2.71 -0.99 0.41 -1.79 1.08 0.42
H15 0.30 1.67 0.29 -1.53 2.87 6.23
H16 0.63 2.02 -1.41 -0.33 -0.02 0.98
H17 -0.28 0.89 -3.32 -0.46 1.23 -0.67
H18 -1.11 -0.65 -3.23 -1.46 -1.46 -1.07
H19 0.65 -0.43 -2.79 -1.64 -0.01 0.20